Isomers (computed, isolated molecules, 298.15 K):

C5H6N2O5 (±2 kJ/mol):

isomer: ΔH relative to the lowest isomer listed (kJ/mol)
O=C(O)N1C[C@@H]([N+](=O)[O-])CC1=O: 0
O=C(O)C[C@@H]1C(=O)N[C@H]1[N+](=O)[O-]: 90

C14H15N4O2P (±4 kJ/mol):

CP(C)c1cnc(NC(=O)c2ccc(C(N)=O)cc2)cn1: 0
C[P@@](COC(=O)c1ncnc2c1CCC2)c1cnccn1: 129

C7H11NO2 (±0.8 kJ/mol):

CC/N=C\C=C/C(=O)OC: 29
CC/N=C/C=C/C(=O)OC: 0
CC/N=C/C=C\C(=O)OC: 6
CC/N=C\C=C\C(=O)OC: 16